Calculated conformers (gas phase, atoms numbered as in the SMILES, hydrogens last, ±0.004 eV)

**Clc1ccc(CC[C@@H](Br)c2ccncc2)cc1**

{"conformer": "1", "shape": "C4-C5-C6-C7 75°; C5-C6-C7-C8 58°; C6-C7-C8-Br9 64°; C7-C8-C10-C11 -61°", "relative_energy_ev": 0.000}
{"conformer": "2", "shape": "C4-C5-C6-C7 113°; C5-C6-C7-C8 -57°; C6-C7-C8-Br9 178°; C7-C8-C10-C11 -50°", "relative_energy_ev": 0.007}
{"conformer": "3", "shape": "C4-C5-C6-C7 68°; C5-C6-C7-C8 78°; C6-C7-C8-Br9 174°; C7-C8-C10-C11 -48°", "relative_energy_ev": 0.043}
{"conformer": "4", "shape": "C4-C5-C6-C7 87°; C5-C6-C7-C8 179°; C6-C7-C8-Br9 176°; C7-C8-C10-C11 121°", "relative_energy_ev": 0.051}

**F[C@@H](Br)CCC1CC1**

{"conformer": "1", "shape": "F1-C2-C4-C5 174°; C2-C4-C5-C6 -60°; C4-C5-C6-C7 161°", "relative_energy_ev": 0.000}
{"conformer": "2", "shape": "F1-C2-C4-C5 60°; C2-C4-C5-C6 62°; C4-C5-C6-C7 -89°", "relative_energy_ev": 0.007}
{"conformer": "3", "shape": "F1-C2-C4-C5 178°; C2-C4-C5-C6 -57°; C4-C5-C6-C7 -77°", "relative_energy_ev": 0.023}
{"conformer": "4", "shape": "F1-C2-C4-C5 62°; C2-C4-C5-C6 -180°; C4-C5-C6-C7 -84°", "relative_energy_ev": 0.024}
{"conformer": "5", "shape": "F1-C2-C4-C5 -57°; C2-C4-C5-C6 179°; C4-C5-C6-C7 -82°", "relative_energy_ev": 0.027}

**F[C@@H](Br)CCC1CCC1**

{"conformer": "1", "shape": "F1-C2-C4-C5 173°; C2-C4-C5-C6 -178°; C4-C5-C6-C7 -68°", "relative_energy_ev": 0.000}
{"conformer": "2", "shape": "F1-C2-C4-C5 62°; C2-C4-C5-C6 179°; C4-C5-C6-C7 -67°", "relative_energy_ev": 0.001}
{"conformer": "3", "shape": "F1-C2-C4-C5 179°; C2-C4-C5-C6 -57°; C4-C5-C6-C7 -62°", "relative_energy_ev": 0.008}
{"conformer": "4", "shape": "F1-C2-C4-C5 176°; C2-C4-C5-C6 -63°; C4-C5-C6-C7 -177°", "relative_energy_ev": 0.015}
{"conformer": "5", "shape": "F1-C2-C4-C5 60°; C2-C4-C5-C6 63°; C4-C5-C6-C7 62°", "relative_energy_ev": 0.016}